Geometry and vibrations, calculated (isolated molecules, Å, at the energy minimum):

**C[C@@H]1CCC[C@@]1(Cl)OC(=O)[C@@H]1CCC[C@H]2CCC[C@H]21, C16H25ClO2**

Harmonic vibrations (cm^-1): 23, 32, 45, 72, 81, 99, 122, 133, 160, 188, 195, 199, 216, 241, 268, 291, 317, 334, 355, 394, 412, 445, 467, 504, 537, 563, 581, 609, 631, 649, 731, 755, 772, 776, 839, 848, 869, 886, 896, 901, 910, 919, 933, 938, 954, 973, 1005, 1019, 1033, 1039, 1044, 1058, 1067, 1072, 1093, 1108, 1118, 1132, 1139, 1163, 1179, 1192, 1198, 1203, 1211, 1226, 1237, 1247, 1255, 1279, 1280, 1301, 1307, 1313, 1318, 1333, 1335, 1338, 1340, 1347, 1353, 1358, 1362, 1373, 1382, 1391, 1396, 1414, 1416, 1490, 1492, 1492, 1495, 1496, 1503, 1503, 1509, 1513, 1515, 1519, 1811, 3014, 3020, 3020, 3024, 3029, 3039, 3040, 3042, 3042, 3052, 3054, 3058, 3061, 3069, 3076, 3082, 3096, 3101, 3103, 3104, 3107, 3117, 3124, 3128, 3168
Zero-point energy: 10.610 eV
Entropy at 298.15 K (vibrations below 60 cm^-1 counted as 60): 579.7 J/(mol K)
Rotational constants (GHz): 0.667, 0.207, 0.181

44
C16H25ClO2
Cl 2.31 -0.27 -2.07
C 0.55 -0.09 -2.40
H -2.17 0.20 2.94
C -1.76 2.31 2.77
H 1.36 -2.86 -2.33
H 0.53 1.24 3.85
C 0.14 -0.90 3.95
C -1.55 0.95 3.43
C -0.59 1.10 0.89
C 0.34 0.99 -3.46
H 1.52 -1.72 -4.55
H 1.26 -1.32 0.79
C 1.06 -1.62 2.97
H 1.63 0.52 -5.14
H -0.12 -1.77 -5.19
C 0.07 1.22 -0.45
H -2.82 2.45 2.56
H 2.10 -1.31 3.12
C 0.53 -1.25 -4.49
H -0.01 3.00 1.66
H -1.49 0.49 0.77
H -0.70 1.29 -3.40
H 0.96 1.86 -3.29
H -1.87 0.98 4.47
H -0.07 0.58 -5.56
H 1.02 -2.70 3.06
H 1.34 0.88 1.76
H -0.06 -2.62 -1.32
C -0.95 2.46 1.47
C 0.37 0.38 1.85
C 0.29 -2.66 -2.35
C 0.00 -1.35 -3.06
H -0.20 -3.48 -2.86
H -1.48 3.11 3.46
H 0.54 -0.85 4.96
O -0.13 0.09 -1.18
O 0.71 2.16 -0.84
H -0.82 -1.43 4.00
C 0.64 0.27 -4.79
H -1.49 3.06 0.74
C -0.10 0.50 3.34
H -0.39 -1.58 1.37
C 0.57 -1.12 1.61
H -1.08 -1.19 -3.07

**C[C@@H]1CCC[C@@]1(Cl)OC(=O)[C@H]1CCC[C@H]2CCC[C@H]21, C16H25ClO2**

Harmonic vibrations (cm^-1): 16, 31, 66, 85, 93, 96, 102, 134, 150, 176, 195, 211, 214, 241, 285, 312, 320, 323, 362, 391, 415, 419, 486, 504, 543, 583, 602, 628, 648, 663, 722, 768, 778, 797, 812, 837, 843, 881, 897, 903, 909, 914, 921, 934, 950, 970, 990, 1006, 1024, 1039, 1050, 1060, 1065, 1074, 1076, 1093, 1114, 1129, 1154, 1162, 1176, 1180, 1201, 1212, 1223, 1227, 1233, 1237, 1262, 1278, 1283, 1292, 1301, 1302, 1321, 1328, 1334, 1337, 1339, 1346, 1350, 1357, 1362, 1382, 1388, 1392, 1407, 1416, 1416, 1489, 1491, 1492, 1495, 1495, 1499, 1502, 1509, 1509, 1519, 1523, 1811, 3015, 3016, 3021, 3027, 3031, 3040, 3043, 3048, 3048, 3049, 3054, 3062, 3067, 3072, 3077, 3080, 3086, 3092, 3097, 3105, 3115, 3118, 3125, 3130, 3170
Zero-point energy: 10.611 eV
Entropy at 298.15 K (vibrations below 60 cm^-1 counted as 60): 577.9 J/(mol K)
Rotational constants (GHz): 0.670, 0.196, 0.179

44
C16H25ClO2
H 2.88 -2.05 0.73
H 1.23 -0.38 -2.22
C 2.59 1.67 -0.62
C -2.81 0.53 2.96
Cl -1.97 -2.45 2.37
H -3.52 1.33 3.13
O -0.75 -0.54 1.04
H 0.58 1.48 0.07
C 2.73 -1.23 0.03
H -4.69 -1.23 2.19
H -2.97 -0.24 3.71
C -3.01 -0.05 1.57
H 0.50 2.32 -3.13
H 2.85 2.21 0.29
H -4.69 -1.35 -0.77
H 1.93 1.39 -3.53
C 1.31 0.84 -0.42
C 0.82 0.56 -1.85
H 1.68 -0.06 1.48
C 0.27 -1.24 0.46
C 2.17 2.62 -1.74
H 3.60 0.38 -2.03
H -0.27 0.46 -1.88
C -2.02 -1.13 1.14
H 4.67 1.41 -1.10
C 3.77 0.79 -1.03
O 0.16 -2.35 0.02
C 3.98 -0.36 -0.05
C -2.63 -1.68 -0.15
C -4.37 -0.69 1.31
H 4.20 0.05 0.94
H -2.24 -2.65 -0.41
H 2.54 -1.69 -0.94
C 1.53 -0.41 0.46
H 3.02 3.08 -2.24
H -4.50 -2.66 0.38
H -5.12 0.07 1.10
H -1.80 0.93 3.07
H -2.84 0.75 0.83
H -2.37 -0.98 -0.94
H 4.84 -0.96 -0.34
C -4.15 -1.66 0.12
H 1.55 3.42 -1.33
C 1.33 1.75 -2.70

**C[C@@H]1CCC[C@]1(F)[C@H](O)c1cnn[nH]1, C9H14FN3O**

Harmonic vibrations (cm^-1): 51, 60, 77, 99, 158, 175, 208, 233, 263, 291, 302, 310, 347, 374, 433, 478, 504, 646, 650, 706, 734, 751, 784, 790, 811, 842, 855, 894, 936, 972, 993, 998, 1010, 1044, 1057, 1088, 1093, 1097, 1108, 1136, 1161, 1202, 1223, 1234, 1246, 1260, 1274, 1297, 1311, 1324, 1341, 1358, 1369, 1375, 1387, 1414, 1427, 1474, 1479, 1496, 1506, 1519, 1520, 1614, 3032, 3037, 3063, 3065, 3074, 3095, 3106, 3114, 3116, 3125, 3130, 3271, 3655, 3832
Zero-point energy: 6.378 eV
Entropy at 298.15 K (vibrations below 60 cm^-1 counted as 60): 472.7 J/(mol K)
Rotational constants (GHz): 1.431, 0.460, 0.427

28
C9H14FN3O
C -1.25 -0.03 -0.19
H 1.08 -3.32 -0.39
N -1.69 2.43 -0.48
H 2.75 -0.24 -1.44
C 2.43 -0.17 0.70
F 0.48 1.02 -1.38
H -1.12 2.58 -1.30
N -2.36 3.44 0.08
H -2.77 -0.44 -1.35
H 0.69 -1.39 -1.93
H -0.56 -2.69 -0.25
H 3.03 -1.79 -0.66
H 0.65 -2.32 0.99
H 1.04 1.55 0.92
O -1.81 -0.53 -1.40
C 1.02 0.46 0.85
H -1.44 -0.73 0.63
H 3.21 0.59 0.74
H 0.52 0.10 1.75
C 2.40 -0.90 -0.65
C 0.49 -2.46 -0.08
H -3.08 1.03 2.03
C -1.85 1.27 0.20
C -2.68 1.64 1.24
C 0.92 -1.24 -0.88
N -2.97 2.96 1.13
H 2.62 -0.86 1.51
C 0.25 0.04 -0.39

**C[C@@H]1CCC[C@@H]1B(O)O, C6H13BO2**

Harmonic vibrations (cm^-1): 24, 99, 123, 146, 220, 256, 307, 339, 411, 476, 521, 561, 605, 663, 690, 767, 788, 864, 891, 907, 937, 989, 1009, 1014, 1038, 1062, 1070, 1118, 1147, 1169, 1225, 1229, 1269, 1289, 1303, 1323, 1338, 1339, 1384, 1413, 1417, 1433, 1490, 1499, 1502, 1510, 1520, 3003, 3018, 3022, 3042, 3043, 3068, 3089, 3093, 3099, 3102, 3122, 3844, 3894
Zero-point energy: 5.278 eV
Entropy at 298.15 K (vibrations below 60 cm^-1 counted as 60): 398.6 J/(mol K)
Rotational constants (GHz): 2.054, 1.507, 1.125

22
C6H13BO2
H -1.86 1.33 2.23
H -1.15 -1.47 0.24
O -1.10 0.84 1.90
H -0.65 0.91 -2.55
O -1.28 2.50 0.27
H -1.84 0.25 -1.42
H -1.13 -0.79 -2.65
H 1.10 -0.59 -1.59
C 0.62 0.74 0.02
H 1.61 -2.25 1.04
H -0.04 -2.49 -0.66
H -0.90 2.83 -0.54
C -0.12 -1.55 -0.11
H 1.65 0.40 1.94
B -0.62 1.39 0.74
C 1.52 -0.07 0.97
H 1.19 1.52 -0.49
H 0.32 -1.56 2.02
C 0.86 -1.46 1.08
H 2.51 -0.16 0.52
C 0.21 -0.35 -1.00
C -0.91 0.03 -1.96

**C[C@@H]1CCC[C@H]1B(O)O, C6H13BO2**

Harmonic vibrations (cm^-1): 26, 53, 112, 134, 208, 243, 271, 372, 406, 494, 533, 534, 592, 618, 678, 760, 804, 887, 893, 924, 940, 979, 1010, 1021, 1035, 1050, 1068, 1131, 1158, 1181, 1219, 1260, 1264, 1286, 1313, 1328, 1345, 1356, 1376, 1388, 1416, 1444, 1492, 1499, 1505, 1507, 1521, 2958, 3011, 3026, 3030, 3039, 3062, 3085, 3099, 3101, 3104, 3114, 3850, 3878
Zero-point energy: 5.269 eV
Entropy at 298.15 K (vibrations below 60 cm^-1 counted as 60): 406.7 J/(mol K)
Rotational constants (GHz): 2.341, 1.187, 0.932

22
C6H13BO2
H -0.79 0.29 1.30
H 1.80 2.23 0.87
O 0.80 -2.94 -0.80
C 0.34 -0.50 -0.35
H 1.77 -0.10 1.22
H -2.51 -0.76 -0.17
B 0.24 -2.02 0.03
C -0.16 1.84 -0.04
H -2.84 0.96 0.02
H -2.09 0.36 -1.46
C 1.37 1.68 0.03
H 1.84 2.06 -0.87
H -0.54 2.57 0.66
C -0.74 0.44 0.21
H 0.33 -0.40 -1.45
H -0.74 -1.78 1.70
H -0.46 2.16 -1.04
O -0.35 -2.48 1.18
C -2.13 0.24 -0.38
H 2.51 -0.17 -0.37
C 1.63 0.16 0.17
H 0.72 -3.83 -0.44

**C[C@@H]1CCC[C@@H]1C#C[C@@H]1CCCN[C@H]2CCCC[C@@H]12, C18H29N**

Harmonic vibrations (cm^-1): 11, 27, 34, 65, 89, 112, 138, 140, 162, 196, 221, 232, 263, 286, 298, 309, 331, 347, 358, 383, 398, 457, 472, 484, 517, 538, 544, 570, 608, 658, 659, 722, 787, 795, 797, 818, 829, 851, 862, 876, 880, 905, 924, 930, 935, 960, 972, 991, 993, 1004, 1015, 1040, 1049, 1054, 1065, 1085, 1096, 1102, 1114, 1122, 1139, 1149, 1166, 1171, 1183, 1210, 1216, 1221, 1240, 1252, 1253, 1267, 1279, 1290, 1296, 1303, 1308, 1313, 1331, 1333, 1337, 1342, 1355, 1364, 1371, 1374, 1378, 1384, 1384, 1388, 1392, 1397, 1403, 1416, 1416, 1478, 1480, 1489, 1492, 1493, 1494, 1495, 1498, 1504, 1508, 1509, 1511, 1523, 2298, 2992, 2995, 3009, 3014, 3017, 3018, 3024, 3025, 3026, 3034, 3034, 3042, 3047, 3059, 3060, 3062, 3063, 3071, 3074, 3075, 3079, 3084, 3090, 3090, 3103, 3106, 3116, 3122, 3525
Zero-point energy: 12.022 eV
Entropy at 298.15 K (vibrations below 60 cm^-1 counted as 60): 574.5 J/(mol K)
Rotational constants (GHz): 0.653, 0.187, 0.157

48
C18H29N
H -2.93 3.05 2.17
H -1.10 0.35 0.41
C -2.47 2.52 1.34
C 0.76 -3.90 -0.99
H -1.64 4.29 0.44
C -0.29 2.09 -0.54
C -0.46 -1.80 -2.88
H -2.28 1.88 -1.33
H 0.25 -0.30 2.92
H -1.45 3.34 -1.85
H -1.41 1.17 2.60
C -1.15 1.91 1.84
C -1.61 2.69 -1.00
H 0.80 3.26 4.22
H 1.97 -4.10 -3.73
H -1.16 -2.44 -2.35
H 0.40 2.90 -0.30
H 1.95 -0.51 2.58
C 1.36 -1.50 -0.56
H 0.18 1.51 -1.34
H -3.23 3.86 -0.16
C 0.95 -3.83 -3.44
C 1.50 -2.63 -1.46
C -2.27 3.44 0.15
H 2.35 1.93 2.93
C 0.48 -4.71 -2.27
H 1.69 1.35 0.83
H 1.35 -4.45 -0.26
H 2.56 -2.87 -1.57
C -0.44 1.19 0.69
C 1.14 0.21 2.53
H -0.58 -4.93 -2.36
H 1.88 1.05 4.37
H 1.61 -1.75 -3.45
C 0.94 0.59 1.05
C 1.51 1.41 3.41
H -0.46 -0.83 -2.39
H 0.32 -3.93 -4.33
H -0.35 1.95 4.34
H -0.17 -3.62 -0.50
H -3.14 1.70 1.05
H 0.28 3.39 1.88
H 1.00 -5.67 -2.27
H -0.82 -1.67 -3.90
N -0.34 2.92 2.52
C 1.20 -0.55 0.17
C 0.39 2.41 3.68
C 0.94 -2.40 -2.89